## Bond dissociation enthalpies of NC(C=O)C(=O)NCC=O (calculated, gas phase, 298.15 K, ±0.5 kcal/mol)

| bond | radicals formed | bond dissociation enthalpy (kcal/mol) |
| --- | --- | --- |
| C-N | [NH2] + O=C[CH]C(=O)NCC=O | 79.8 |
| C-C | N[CH]C(=O)NCC=O + [CH]=O | 71.8 |
| C-C | N[CH]C=O + O=[C]NCC=O | 66.2 |
| C-N | NC([C]=O)C=O + [NH]CC=O | 102.0 |
| C-N | [NH]C(=O)C(N)C=O + [CH2]C=O | 94.2 |
| C-C | [CH2]NC(=O)C(N)C=O + [CH]=O | 76.5 |
| N-H | [NH]C(C=O)C(=O)NCC=O + [H] | 102.1 |
| C-H | N[C](C=O)C(=O)NCC=O + [H] | 75.7 |
| C-H | NC([C]=O)C(=O)NCC=O + [H] | 93.2 |
| N-H | NC(C=O)C(=O)[N]CC=O + [H] | 113.0 |
| C-H | NC(C=O)C(=O)N[CH]C=O + [H] | 80.4 |
| C-H | NC(C=O)C(=O)NC[C]=O + [H] | 90.5 |